Computed bond dissociation enthalpy by substituent (gas phase, 298.15 K, machine-learned potential, ±2 kJ/mol)

substituent: molecule; product; bond dissociation enthalpy (kJ/mol)
H: C=CCCCF; [CH2]CC=C + [CH2]F; 386
chloro: C=CCCC(F)Cl; [CH2]CC=C + F[CH]Cl; 389
isopropyl: C=CCCC(F)C(C)C; [CH2]CC=C + CC(C)[CH]F; 382
formyl: C=CCCC(F)C=O; [CH2]CC=C + O=C[CH]F; 346
vinyl: C=CCCC(F)C=C; [CH2]CC=C + C=C[CH]F; 321

propynyl: CC#CCC(=O)C(=O)CCCO; CC#CCC(=O)C(=O)[CH]CCO + [H]; 379
H: CC(=O)C(=O)CCCO; CC(=O)C(=O)[CH]CCO + [H]; 378
phenyl: O=C(CCCO)C(=O)Cc1ccccc1; O=C([CH]CCO)C(=O)Cc1ccccc1 + [H]; 382
carbamoyl: NC(=O)CC(=O)C(=O)CCCO; NC(=O)CC(=O)C(=O)[CH]CCO + [H]; 389
2-furyl: O=C(CCCO)C(=O)Cc1ccco1; O=C([CH]CCO)C(=O)Cc1ccco1 + [H]; 390